## Geometry and vibrations (computed, gas phase, Å, at the energy minimum)

### CC(=O)C[C@H](CF)N=O, C5H8FNO2

17
CC(=O)C[C@H](CF)N=O
C -0.1857 0.1180 1.4556
H -1.2532 0.7855 3.1806
H -0.8729 2.0709 1.9996
O -1.6282 -1.3231 -0.4860
N -0.6165 -1.6608 -1.0437
C 0.1953 0.4628 0.0273
H -2.1408 0.9093 1.6414
H 1.3116 -1.4036 -2.6778
H 1.2300 -1.4123 -0.1934
C 1.2077 -0.4862 -2.1012
F 0.4147 0.3875 -2.8300
H 2.1813 -0.0185 -1.9646
O 0.3098 -0.8344 2.0165
C 0.5580 -0.7681 -0.7693
H 1.0641 1.1247 0.0789
C -1.1716 1.0300 2.1265
H -0.6036 1.0185 -0.4604

Harmonic vibrations (cm^-1): 52, 68, 95, 118, 147, 180, 244, 314, 334, 384, 478, 580, 632, 650, 817, 832, 888, 922, 977, 1002, 1051, 1115, 1153, 1199, 1209, 1265, 1295, 1332, 1389, 1410, 1418, 1456, 1474, 1486, 1509, 1604, 1777, 3043, 3049, 3049, 3073, 3114, 3119, 3131, 3166
Zero-point energy: 345 kJ/mol
Entropy at 298.15 K (vibrations below 60 cm^-1 counted as 60): 413.5 J/(mol K)
Rotational constants (GHz): 2.709, 1.024, 0.949

### CC(=O)C[C@H](C[Si](C)(C)C)N=O, C8H17NO2Si

29
CC(=O)C[C@H](C[Si](C)(C)C)N=O
C 1.6288 -0.8515 2.6654
H 0.3482 -0.7530 -1.4092
H -1.1715 0.3968 0.1305
H 0.0963 -3.5244 1.4602
C -0.9503 1.3088 -2.5322
C 0.6486 0.1903 -0.9445
H 0.5909 2.2981 -1.4223
C -1.4077 -0.9665 2.7656
H 2.5227 -0.9115 2.0456
H -2.2776 2.3779 -3.8216
H -0.7659 -2.8091 0.0993
C -1.3732 2.5626 -3.2508
H -1.5616 3.3453 -2.5145
O 2.8516 0.7751 -1.0384
N 2.0772 -0.0347 -0.5875
C 0.4289 1.3342 -1.9091
H -1.3578 -1.7284 3.5450
C -0.1085 0.3351 0.3775
H 1.1529 1.2958 -2.7284
C 0.1053 -2.6985 0.7472
H 0.1635 1.2891 0.8420
O -1.6686 0.3352 -2.4652
Si 0.0830 -1.0599 1.6414
H 1.0010 -2.7992 0.1332
H 1.6339 0.1129 3.1764
H -1.4680 0.0055 3.2586
H -0.5768 2.9196 -3.9030
H 1.6891 -1.6290 3.4290
H -2.3344 -1.1167 2.2099

Harmonic vibrations (cm^-1): 30, 41, 47, 67, 102, 118, 126, 145, 154, 167, 179, 179, 198, 213, 221, 251, 278, 307, 408, 439, 481, 593, 612, 660, 679, 690, 699, 705, 715, 776, 801, 830, 853, 866, 871, 884, 900, 970, 987, 1078, 1122, 1150, 1185, 1202, 1268, 1287, 1288, 1289, 1295, 1333, 1389, 1406, 1449, 1457, 1458, 1462, 1464, 1471, 1474, 1474, 1481, 1486, 1591, 1772, 3015, 3025, 3026, 3028, 3037, 3044, 3051, 3077, 3082, 3104, 3107, 3108, 3111, 3114, 3114, 3126, 3164
Zero-point energy: 627 kJ/mol
Entropy at 298.15 K (vibrations below 60 cm^-1 counted as 60): 549.4 J/(mol K)
Rotational constants (GHz): 1.121, 0.461, 0.380

### CC(=O)C[C@H](Cc1ccc(C#N)cc1)N=O, C12H12N2O2

28
CC(=O)C[C@H](Cc1ccc(C#N)cc1)N=O
C 1.7140 -1.8466 -0.1594
O -0.3663 3.2660 0.5314
C -1.5907 0.9560 0.6903
C -2.4407 -0.2933 0.6297
H -2.0887 1.6587 1.3634
C 0.6197 0.0913 -1.1162
H 3.8271 0.8088 -0.2386
H -2.3230 1.8715 -1.1206
H 1.6931 -2.8851 0.1374
H -2.6440 -0.5216 2.7538
H -0.6394 0.7211 1.1717
C 1.7947 0.8245 -0.9365
C -1.3700 1.5971 -0.6601
H -0.3510 1.3769 -2.5264
C 2.9191 0.2394 -0.3732
C -0.6139 0.7352 -1.6846
C 4.0382 -1.7114 0.6024
O -3.0714 -0.5955 -0.3612
N -0.6396 2.9016 -0.5853
C -2.4566 -1.1377 1.8748
H -1.2992 -0.0287 -2.0439
C 0.5965 -1.2482 -0.7242
H -1.4735 -1.5932 2.0057
H 1.8298 1.8619 -1.2418
H -0.3055 -1.8285 -0.8712
C 2.8791 -1.0998 0.0195
H -3.2106 -1.9135 1.7888
N 4.9728 -2.2068 1.0742

Harmonic vibrations (cm^-1): 20, 44, 51, 58, 77, 110, 124, 144, 150, 165, 246, 270, 296, 358, 398, 410, 421, 437, 470, 541, 548, 586, 594, 654, 671, 702, 756, 800, 827, 836, 862, 871, 888, 912, 967, 982, 988, 997, 1041, 1069, 1127, 1152, 1180, 1194, 1201, 1212, 1221, 1240, 1273, 1313, 1324, 1350, 1366, 1393, 1411, 1445, 1456, 1474, 1486, 1492, 1548, 1593, 1611, 1660, 1769, 2281, 3041, 3048, 3052, 3065, 3087, 3113, 3130, 3165, 3177, 3185, 3207, 3210
Zero-point energy: 572 kJ/mol
Entropy at 298.15 K (vibrations below 60 cm^-1 counted as 60): 530.1 J/(mol K)
Rotational constants (GHz): 0.802, 0.335, 0.278

### CC(=O)CC[C@H](N=O)[S@](C)=O, C6H11NO3S

22
CC(=O)CC[C@H](N=O)[S@](C)=O
H -0.6945 1.2435 -2.2861
H -1.1859 1.5315 -0.6464
H 1.3224 1.2423 -0.9275
H -3.6990 -0.9663 -1.9070
S 2.4283 -0.6372 0.9393
H -3.0768 0.4269 -2.8267
C 0.6534 0.3883 -0.8388
O 3.2661 0.5778 0.8908
H 1.0364 -0.4090 -1.4767
H 3.1897 -1.4851 2.9812
C -1.7056 -0.3894 -1.4010
C -0.7441 0.7755 -1.2995
H -3.5612 0.6421 -1.1549
H 1.9709 -0.2078 3.2537
H 0.0783 -0.9955 0.7600
C 0.6918 -0.1113 0.5915
H 1.4593 -1.8525 2.7517
O 0.4633 2.0226 1.2758
C 2.2279 -1.0857 2.6697
C -3.1040 -0.0606 -1.8521
N 0.3512 0.8739 1.6392
O -1.3678 -1.5238 -1.1365

Harmonic vibrations (cm^-1): 29, 42, 53, 81, 96, 117, 158, 188, 208, 250, 274, 292, 347, 365, 422, 459, 468, 592, 644, 694, 710, 769, 803, 861, 944, 952, 971, 986, 1013, 1086, 1114, 1137, 1166, 1201, 1220, 1257, 1334, 1338, 1388, 1397, 1408, 1453, 1461, 1471, 1474, 1476, 1487, 1570, 1770, 3040, 3047, 3053, 3065, 3082, 3107, 3116, 3126, 3154, 3166, 3177
Zero-point energy: 449 kJ/mol
Entropy at 298.15 K (vibrations below 60 cm^-1 counted as 60): 484.3 J/(mol K)
Rotational constants (GHz): 1.842, 0.519, 0.482

### CC(=O)CC[C@H](N=O)c1ccc(N)cc1, C11H14N2O2

29
CC(=O)CC[C@H](N=O)c1ccc(N)cc1
H 2.1011 -1.7773 0.3302
C 1.4351 -0.7728 -1.4381
C 1.5088 0.5372 -2.1910
H 0.6013 -0.1984 -3.9958
H 0.3812 -1.0239 -1.2953
N 2.2630 0.1538 2.2392
C 2.1839 -0.7854 -0.1145
C -2.0503 1.1340 0.7754
C 0.5675 0.6843 -3.3576
H -2.6784 1.9460 0.4318
N -4.0243 -0.1124 1.4306
H 0.8161 1.5734 -3.9284
O 2.2742 1.4221 -1.8720
O 2.9708 -0.8088 2.4053
H -0.4515 0.7675 -2.9762
H -4.5145 0.7655 1.4620
C 1.6493 0.2475 0.8672
H 0.1895 -1.7558 1.9929
C -1.8086 -1.0324 1.7867
H -4.3476 -0.7383 2.1488
H 3.2444 -0.5988 -0.2819
H 1.9136 1.2551 0.5439
H -0.2312 2.1036 0.1986
C -0.6705 1.2194 0.6434
C 0.1583 0.1838 1.0670
H 1.8361 -1.5414 -2.1059
H -2.2483 -1.9127 2.2377
C -0.4324 -0.9400 1.6454
C -2.6366 0.0053 1.3505

Harmonic vibrations (cm^-1): 18, 40, 46, 55, 76, 120, 131, 172, 190, 234, 253, 286, 305, 340, 396, 410, 418, 452, 469, 530, 543, 609, 623, 648, 697, 731, 744, 786, 806, 833, 837, 851, 899, 948, 959, 975, 989, 1016, 1034, 1078, 1090, 1124, 1145, 1193, 1201, 1209, 1227, 1240, 1272, 1309, 1330, 1352, 1364, 1384, 1387, 1411, 1455, 1473, 1474, 1482, 1487, 1558, 1587, 1633, 1657, 1674, 1771, 3028, 3041, 3061, 3071, 3082, 3112, 3112, 3163, 3166, 3167, 3182, 3184, 3569, 3672
Zero-point energy: 620 kJ/mol
Entropy at 298.15 K (vibrations below 60 cm^-1 counted as 60): 520.4 J/(mol K)
Rotational constants (GHz): 0.742, 0.447, 0.320

### CC(=O)CC[C@H](N=O)c1ccncc1, C10H12N2O2

26
CC(=O)CC[C@H](N=O)c1ccncc1
C -1.7823 0.5747 -3.5107
H 1.5846 0.5680 -0.9670
C 1.2361 0.1174 2.4545
H 2.7739 0.7429 1.1536
C 1.0096 0.4555 -0.0464
C -3.2207 0.9933 -1.8015
C 1.9207 0.0606 1.1030
O 0.1470 0.6303 2.5938
H 3.0226 -0.1726 3.6119
C -1.1121 -0.0219 -1.2915
O 0.6775 -2.6424 -0.0215
C -2.3411 0.4673 -0.8631
N -2.9628 1.0534 -3.1098
H -0.6102 -0.8096 0.6442
C 1.9828 -0.4983 3.6061
H 2.3484 -0.9353 0.9688
N 0.5243 -1.7756 -0.8491
H -4.1804 1.3833 -1.4879
H 1.4996 -0.2412 4.5430
C -0.1226 -0.5512 -0.2955
H -2.6082 0.4464 0.1848
H -1.5871 0.6249 -4.5742
H 0.5426 1.4151 0.1717
C -0.8304 0.0363 -2.6538
H 1.9841 -1.5824 3.4828
H 0.1038 -0.3388 -3.0458

Harmonic vibrations (cm^-1): 23, 29, 46, 74, 90, 109, 122, 175, 234, 273, 286, 337, 382, 420, 441, 463, 490, 552, 599, 653, 677, 750, 762, 799, 828, 876, 889, 905, 960, 975, 984, 1005, 1008, 1016, 1080, 1092, 1098, 1113, 1190, 1218, 1221, 1236, 1244, 1269, 1326, 1334, 1368, 1386, 1395, 1410, 1448, 1461, 1471, 1475, 1486, 1531, 1583, 1611, 1648, 1774, 3037, 3044, 3057, 3080, 3090, 3114, 3115, 3165, 3174, 3175, 3194, 3207
Zero-point energy: 545 kJ/mol
Entropy at 298.15 K (vibrations below 60 cm^-1 counted as 60): 493.8 J/(mol K)
Rotational constants (GHz): 1.417, 0.369, 0.329